# Geometry and vibrations (computed, gas phase, Å, at the energy minimum)

## CN[C@@H]1CC[C@](C(=O)O)(S(=O)(=O)Nc2cncnc2)CC1, C12H18N4O4S

Harmonic vibrations (cm^-1): 24, 32, 50, 52, 67, 76, 123, 135, 151, 169, 180, 214, 243, 267, 281, 290, 299, 322, 340, 365, 378, 402, 411, 418, 466, 479, 518, 538, 550, 574, 595, 626, 630, 659, 686, 720, 722, 740, 748, 795, 836, 860, 879, 911, 924, 933, 938, 978, 982, 988, 1004, 1047, 1057, 1062, 1093, 1099, 1134, 1140, 1163, 1169, 1181, 1195, 1196, 1201, 1212, 1226, 1251, 1284, 1294, 1317, 1351, 1358, 1359, 1366, 1377, 1393, 1400, 1402, 1409, 1439, 1455, 1459, 1485, 1490, 1492, 1501, 1507, 1509, 1517, 1535, 1612, 1628, 1779, 2984, 3026, 3038, 3056, 3060, 3065, 3074, 3092, 3110, 3124, 3124, 3125, 3158, 3200, 3216, 3534, 3553, 3756
Zero-point energy: 831 kJ/mol
Entropy at 298.15 K (vibrations below 60 cm^-1 counted as 60): 600.5 J/(mol K)
Rotational constants (GHz): 0.390, 0.245, 0.198

39
C12H18N4O4S
H -0.460 -3.043 -3.464
C -1.315 -2.618 0.483
O 0.640 0.227 3.466
H 3.312 1.748 0.529
H -0.456 3.788 0.404
C -0.353 -1.840 1.380
H 1.279 -3.029 -3.193
H -3.185 -0.004 2.838
C 2.109 3.912 -1.570
C 2.610 2.434 0.078
C 0.342 -2.559 -2.906
S 0.942 0.405 2.085
H 0.675 -2.133 1.160
C -0.454 -0.321 1.166
C -0.360 0.053 -0.319
H 0.891 -2.382 -0.958
H -1.133 -3.684 0.614
H -1.930 -2.771 -1.560
H 0.113 2.446 2.258
H 0.380 -1.508 -3.214
H -2.378 -0.495 -0.850
C -1.357 -0.746 -1.152
H -1.264 -0.451 -2.197
H -2.342 -2.415 0.788
H -0.542 1.118 -0.441
N 0.901 4.215 -1.096
N 0.934 2.028 1.839
C 1.356 2.649 0.641
N 0.119 -2.770 -1.485
N 2.983 3.056 -1.040
H 2.414 4.417 -2.475
C 0.530 3.571 0.008
C -1.152 -2.258 -0.989
O 2.138 -0.103 1.497
C -1.695 0.320 1.778
O -1.959 1.493 1.661
H 0.659 -0.149 -0.657
H -0.532 -2.074 2.427
O -2.461 -0.527 2.469

## CN[C@@H]1CC[C@@](C(=O)O)(S(=O)(=O)Nc2cncnc2)CC1, C12H18N4O4S

Harmonic vibrations (cm^-1): 28, 34, 44, 56, 79, 87, 115, 130, 151, 176, 196, 200, 235, 250, 275, 281, 296, 308, 345, 365, 370, 387, 415, 465, 467, 479, 479, 492, 530, 550, 575, 621, 630, 658, 675, 719, 738, 753, 783, 806, 823, 833, 901, 923, 937, 944, 955, 976, 983, 998, 1010, 1056, 1058, 1064, 1109, 1132, 1139, 1142, 1152, 1171, 1187, 1188, 1195, 1211, 1226, 1231, 1278, 1283, 1288, 1309, 1345, 1348, 1354, 1364, 1386, 1389, 1396, 1399, 1418, 1428, 1454, 1463, 1483, 1491, 1494, 1497, 1502, 1509, 1511, 1528, 1609, 1629, 1824, 2900, 2970, 3037, 3042, 3047, 3063, 3085, 3096, 3105, 3111, 3125, 3130, 3161, 3201, 3205, 3524, 3567, 3659
Zero-point energy: 830 kJ/mol
Entropy at 298.15 K (vibrations below 60 cm^-1 counted as 60): 601.1 J/(mol K)
Rotational constants (GHz): 0.458, 0.202, 0.177

39
C12H18N4O4S
C 0.959 1.455 1.001
C 0.731 1.173 -1.524
H 3.675 -1.170 -3.439
H 2.720 0.528 -0.952
O 1.323 0.762 1.909
C 1.607 -1.183 -1.584
H 0.669 -2.484 -0.151
H -0.012 0.932 -2.288
H -4.021 -2.092 3.888
H -4.209 0.582 0.763
H 4.067 -2.855 -3.150
H -1.032 -0.809 -0.672
N -1.973 1.942 1.433
O 1.297 2.753 0.949
S -1.446 1.907 -0.119
H 2.591 -2.935 -1.378
H 0.860 -1.415 -2.365
C -3.702 0.217 1.645
N -2.477 -0.734 3.894
C -3.589 -1.248 3.370
H -1.023 0.713 3.631
H 2.401 0.507 -2.680
H 1.735 -1.270 0.547
C 1.963 0.294 -1.705
C -1.944 0.296 3.239
C 0.082 0.929 -0.148
N 2.795 -2.009 -1.733
H 2.478 -2.418 -3.811
H -1.438 2.579 2.007
O -1.063 3.260 -0.403
C -0.238 -0.557 0.033
C 0.982 -1.440 -0.223
H 0.986 2.224 -1.650
O -2.427 1.237 -0.900
H -0.611 -0.740 1.038
C 3.265 -2.121 -3.105
C -2.530 0.816 2.092
N -4.229 -0.830 2.277
H 0.775 3.204 0.266